Geometry and vibrations, calculated (isolated molecules, Å, at the energy minimum)

CS[C@@]1(F)CCO[C@@H](C(=O)[C@@H]2CS[C@@H](C#N)O2)[C@@H]1[N+](=O)[O-], C11H13FN2O5S2:

34
CS[C@@]1(F)CCO[C@@H](C(=O)[C@@H]2CS[C@@H](C#N)O2)[C@@H]1[N+](=O)[O-]
C 4.02 -2.58 1.44
S 3.28 -1.02 1.98
C 1.97 -0.88 0.76
F 2.53 -0.70 -0.51
C 1.06 -2.10 0.68
C -0.08 -1.87 -0.29
O -0.83 -0.72 0.08
C -0.02 0.44 0.01
C -0.94 1.62 0.31
O -0.99 2.12 1.41
C -1.77 2.17 -0.85
C -3.14 2.61 -0.41
S -4.04 1.05 -0.32
C -3.07 0.41 -1.73
C -3.83 0.45 -2.99
N -4.44 0.46 -3.97
O -1.92 1.21 -1.89
C 1.09 0.35 1.05
N 1.90 1.61 1.02
O 1.85 2.29 0.01
O 2.56 1.86 2.02
H 4.97 -2.64 1.96
H 4.21 -2.55 0.37
H 3.41 -3.44 1.71
H 0.67 -2.31 1.67
H 1.66 -2.95 0.35
H -0.78 -2.71 -0.27
H 0.29 -1.75 -1.31
H 0.40 0.55 -0.99
H -1.19 2.99 -1.28
H -3.59 3.29 -1.13
H -3.12 3.06 0.58
H -2.80 -0.61 -1.50
H 0.68 0.28 2.05

Harmonic vibrations (cm^-1): 23, 29, 40, 44, 70, 87, 89, 104, 125, 137, 155, 176, 186, 206, 223, 234, 255, 279, 288, 334, 348, 357, 373, 398, 433, 453, 483, 498, 549, 570, 593, 611, 620, 656, 712, 737, 757, 768, 789, 835, 861, 902, 920, 938, 944, 973, 978, 982, 984, 1007, 1019, 1032, 1056, 1104, 1119, 1126, 1150, 1161, 1174, 1184, 1252, 1260, 1268, 1275, 1304, 1314, 1317, 1330, 1356, 1357, 1365, 1378, 1400, 1409, 1423, 1468, 1472, 1485, 1495, 1509, 1616, 1790, 2290, 3034, 3055, 3059, 3070, 3071, 3090, 3092, 3123, 3130, 3138, 3150, 3154, 3161
Zero-point energy: 6.738 eV
Entropy at 298.15 K (vibrations below 60 cm^-1 counted as 60): 624.6 J/(mol K)
Rotational constants (GHz): 0.570, 0.156, 0.139

CS[C@@]1(F)CCO[C@@H](C(=O)[C@@H]2CS[C@@H](C#N)O2)[C@H]1[N+](=O)[O-], C11H13FN2O5S2:

34
CS[C@@]1(F)CCO[C@@H](C(=O)[C@@H]2CS[C@@H](C#N)O2)[C@H]1[N+](=O)[O-]
C 2.26 -3.77 -1.25
S 2.12 -2.48 -2.49
C 1.86 -1.04 -1.46
F 2.96 -0.87 -0.60
C 1.79 0.19 -2.35
C 1.59 1.43 -1.50
O 0.41 1.33 -0.73
C 0.44 0.25 0.17
C -0.86 0.22 0.96
O -1.12 -0.74 1.65
C -1.80 1.42 0.85
C -1.21 2.67 1.49
S -1.44 2.37 3.26
C -2.87 1.27 2.91
C -4.12 1.81 3.46
N -5.09 2.23 3.92
O -3.02 1.17 1.51
C 0.68 -1.12 -0.49
N -0.56 -1.60 -1.19
O -0.83 -2.78 -1.07
O -1.22 -0.78 -1.82
H 1.30 -3.98 -0.79
H 2.60 -4.66 -1.79
H 3.01 -3.50 -0.51
H 0.95 0.08 -3.04
H 2.71 0.26 -2.93
H 2.45 1.58 -0.84
H 1.47 2.31 -2.12
H 1.25 0.37 0.89
H -2.03 1.58 -0.20
H -0.15 2.79 1.29
H -1.75 3.55 1.17
H -2.66 0.30 3.36
H 0.88 -1.86 0.28

Harmonic vibrations (cm^-1): 16, 36, 42, 52, 65, 77, 114, 120, 134, 138, 156, 165, 174, 188, 209, 235, 260, 289, 298, 322, 343, 353, 370, 433, 442, 449, 469, 488, 528, 572, 574, 607, 637, 720, 725, 735, 742, 760, 779, 827, 878, 886, 918, 940, 948, 964, 974, 985, 988, 1000, 1012, 1019, 1030, 1094, 1132, 1132, 1144, 1174, 1200, 1209, 1227, 1257, 1261, 1290, 1296, 1307, 1324, 1341, 1346, 1357, 1370, 1388, 1390, 1401, 1418, 1468, 1479, 1489, 1500, 1512, 1617, 1785, 2295, 2985, 3031, 3060, 3071, 3089, 3092, 3110, 3128, 3135, 3150, 3156, 3158, 3165
Zero-point energy: 6.740 eV
Entropy at 298.15 K (vibrations below 60 cm^-1 counted as 60): 624.2 J/(mol K)
Rotational constants (GHz): 0.651, 0.142, 0.132

CS[C@@]1(F)CCSCCC[C@@H]1C(=O)/C=N\O, C10H16FNO2S2:

32
CS[C@@]1(F)CCSCCC[C@@H]1C(=O)/C=N\O
C 3.54 -1.19 1.01
S 1.80 -1.11 1.47
C 1.12 -0.15 0.09
F 1.80 1.07 0.01
C 1.32 -0.82 -1.27
C 0.38 -1.99 -1.58
S -1.09 -1.63 -2.58
C -2.36 -1.17 -1.37
C -2.43 0.31 -1.00
C -1.08 0.92 -0.65
C -0.34 0.12 0.44
C -0.53 0.78 1.79
O -1.23 0.28 2.65
C 0.13 2.11 2.05
N -0.47 3.24 2.08
O -1.83 3.10 1.78
H 3.71 -1.91 0.21
H 3.90 -0.21 0.72
H 4.06 -1.52 1.90
H 2.35 -1.15 -1.32
H 1.21 -0.05 -2.04
H 0.09 -2.53 -0.68
H 0.92 -2.71 -2.20
H -2.24 -1.81 -0.50
H -3.30 -1.47 -1.83
H -3.11 0.41 -0.15
H -2.86 0.87 -1.83
H -1.22 1.95 -0.33
H -0.47 0.96 -1.56
H -0.81 -0.86 0.56
H 1.19 2.14 2.25
H -2.15 4.01 1.86

Harmonic vibrations (cm^-1): 28, 53, 64, 77, 92, 106, 122, 166, 174, 187, 204, 224, 236, 240, 280, 294, 331, 353, 380, 397, 408, 439, 481, 505, 524, 561, 647, 664, 689, 715, 738, 769, 770, 820, 859, 873, 886, 912, 946, 955, 976, 984, 993, 1017, 1041, 1078, 1084, 1109, 1161, 1169, 1183, 1210, 1248, 1272, 1280, 1298, 1317, 1321, 1342, 1345, 1355, 1374, 1378, 1388, 1397, 1466, 1476, 1477, 1488, 1491, 1495, 1517, 1697, 1754, 3032, 3051, 3055, 3058, 3064, 3074, 3084, 3097, 3105, 3107, 3109, 3122, 3147, 3157, 3207, 3843
Zero-point energy: 6.984 eV
Entropy at 298.15 K (vibrations below 60 cm^-1 counted as 60): 559.6 J/(mol K)
Rotational constants (GHz): 0.500, 0.394, 0.263

CS[C@@]1(F)CCc2sncc2[C@@H]1C[C@@H](O)c1cccnc1, C15H17FN2OS2:

38
CS[C@@]1(F)CCc2sncc2[C@@H]1C[C@@H](O)c1cccnc1
C 2.64 -2.04 -1.37
S 1.31 -0.83 -1.19
C 1.08 -0.85 0.61
F 0.78 -2.16 1.00
C 2.34 -0.44 1.36
C 2.17 -0.62 2.86
C 0.87 0.01 3.28
S 0.44 0.47 4.86
N -1.06 1.04 4.46
C -1.23 0.89 3.16
C -0.16 0.30 2.43
C -0.13 0.03 0.94
C -1.45 -0.58 0.42
C -2.31 0.39 -0.39
O -2.59 1.51 0.44
C -1.67 0.79 -1.69
C -1.77 -0.03 -2.81
C -1.13 0.33 -3.98
C -0.41 1.53 -4.00
N -0.31 2.34 -2.95
C -0.94 1.97 -1.82
H 2.67 -2.29 -2.43
H 2.41 -2.93 -0.80
H 3.60 -1.63 -1.08
H 2.54 0.61 1.12
H 3.18 -1.03 1.01
H 3.01 -0.16 3.39
H 2.16 -1.68 3.11
H -2.16 1.22 2.72
H 0.05 0.98 0.43
H -1.23 -1.44 -0.20
H -2.04 -0.93 1.27
H -3.24 -0.14 -0.62
H -3.13 2.13 -0.06
H -2.33 -0.96 -2.75
H -1.18 -0.28 -4.86
H 0.10 1.84 -4.89
H -0.85 2.65 -0.99

Harmonic vibrations (cm^-1): 25, 45, 49, 64, 72, 102, 106, 146, 160, 173, 192, 209, 226, 246, 259, 267, 293, 325, 342, 363, 387, 398, 407, 447, 464, 494, 517, 552, 581, 591, 620, 629, 688, 720, 729, 742, 748, 790, 799, 809, 825, 873, 903, 929, 941, 956, 957, 974, 976, 978, 997, 1006, 1014, 1042, 1050, 1060, 1086, 1105, 1123, 1140, 1146, 1185, 1210, 1219, 1224, 1238, 1246, 1258, 1275, 1284, 1310, 1314, 1353, 1357, 1361, 1382, 1384, 1395, 1398, 1406, 1458, 1461, 1476, 1483, 1483, 1490, 1495, 1513, 1593, 1621, 1642, 3002, 3036, 3053, 3054, 3061, 3064, 3094, 3112, 3119, 3146, 3154, 3169, 3174, 3176, 3206, 3223, 3828
Zero-point energy: 8.186 eV
Entropy at 298.15 K (vibrations below 60 cm^-1 counted as 60): 598.1 J/(mol K)
Rotational constants (GHz): 0.446, 0.199, 0.156

CS[C@@]1(F)CCc2sncc2[C@H]1C[C@H](O)c1cccnc1, C15H17FN2OS2:

38
CS[C@@]1(F)CCc2sncc2[C@H]1C[C@H](O)c1cccnc1
C -0.96 -4.00 0.12
S 0.10 -2.72 -0.59
C -0.24 -1.36 0.55
F -1.59 -0.98 0.40
C -0.09 -1.73 2.02
C 1.32 -2.21 2.34
C 2.30 -1.26 1.74
S 3.96 -1.14 2.14
N 4.29 0.08 1.08
C 3.18 0.40 0.44
C 2.01 -0.33 0.77
C 0.63 -0.14 0.19
C 0.69 0.20 -1.30
C -0.62 0.63 -1.94
O -0.28 0.87 -3.30
C -1.19 1.87 -1.30
C -0.53 3.09 -1.37
C -1.09 4.20 -0.77
C -2.30 4.05 -0.11
N -2.97 2.90 -0.03
C -2.41 1.84 -0.62
H -0.54 -4.41 1.04
H -1.01 -4.79 -0.62
H -1.96 -3.61 0.29
H -0.31 -0.83 2.59
H -0.83 -2.48 2.28
H 1.45 -2.29 3.42
H 1.48 -3.21 1.92
H 3.23 1.19 -0.30
H 0.15 0.70 0.71
H 1.39 1.02 -1.43
H 1.09 -0.64 -1.86
H -1.35 -0.18 -1.87
H -1.08 1.14 -3.76
H 0.41 3.16 -1.91
H -0.60 5.16 -0.80
H -2.77 4.90 0.38
H -2.96 0.91 -0.54

Harmonic vibrations (cm^-1): 21, 31, 46, 60, 82, 99, 102, 133, 178, 187, 199, 214, 230, 254, 277, 292, 298, 312, 325, 357, 367, 400, 407, 424, 501, 513, 523, 549, 570, 602, 620, 628, 643, 648, 730, 742, 744, 768, 796, 817, 829, 872, 881, 900, 952, 968, 977, 978, 988, 995, 1007, 1009, 1040, 1044, 1050, 1061, 1075, 1096, 1124, 1135, 1160, 1176, 1208, 1215, 1236, 1246, 1248, 1260, 1273, 1285, 1305, 1336, 1349, 1355, 1361, 1378, 1380, 1388, 1399, 1422, 1459, 1464, 1478, 1480, 1489, 1490, 1504, 1515, 1588, 1622, 1640, 3010, 3043, 3050, 3052, 3054, 3063, 3093, 3104, 3114, 3143, 3153, 3172, 3178, 3184, 3203, 3206, 3834
Zero-point energy: 8.185 eV
Entropy at 298.15 K (vibrations below 60 cm^-1 counted as 60): 597.4 J/(mol K)
Rotational constants (GHz): 0.378, 0.191, 0.159

CS[C@@]1(F)O[C@@H](C=O)CC[C@@H]1O, C7H11FO3S:

23
CS[C@@]1(F)O[C@@H](C=O)CC[C@@H]1O
C -2.91 -0.82 1.46
S -1.32 -1.67 1.41
C -0.50 -0.67 0.15
F -1.33 -0.54 -0.95
O -0.26 0.59 0.66
C 0.43 1.46 -0.25
C 0.56 2.78 0.47
O 1.25 3.67 0.06
C 1.77 0.88 -0.66
C 1.55 -0.50 -1.26
C 0.78 -1.38 -0.29
O 0.52 -2.61 -0.93
H -3.49 -1.31 2.23
H -3.42 -0.91 0.50
H -2.77 0.23 1.72
H -0.20 1.62 -1.14
H -0.03 2.87 1.40
H 2.25 1.55 -1.36
H 2.41 0.82 0.23
H 0.98 -0.43 -2.18
H 2.50 -0.99 -1.49
H 1.37 -1.53 0.62
H -0.12 -3.10 -0.40

Harmonic vibrations (cm^-1): 36, 60, 92, 126, 130, 156, 193, 235, 240, 270, 297, 335, 368, 408, 432, 444, 475, 539, 638, 663, 737, 747, 832, 868, 936, 963, 985, 991, 1006, 1040, 1073, 1117, 1130, 1138, 1148, 1194, 1211, 1249, 1303, 1327, 1344, 1348, 1359, 1392, 1402, 1407, 1443, 1474, 1489, 1495, 1504, 1788, 2960, 3000, 3029, 3052, 3063, 3064, 3115, 3122, 3160, 3170, 3792
Zero-point energy: 4.904 eV
Entropy at 298.15 K (vibrations below 60 cm^-1 counted as 60): 468.1 J/(mol K)
Rotational constants (GHz): 1.224, 0.627, 0.469